Geometry, computed (isolated molecules, Å, at the energy minimum):

22
C8H10N2O2
C 0.592 1.884 1.174
N 0.096 1.861 -0.057
H 0.258 -1.009 -2.645
C 0.505 -0.459 1.329
O 1.348 3.417 2.818
O 0.622 4.246 0.878
H -2.114 -0.856 -1.697
C -0.392 -1.692 -0.706
H -2.155 -2.618 -1.544
C 0.897 3.249 1.718
H 1.515 -1.859 -1.742
C -1.883 -1.692 -1.039
H -0.180 -2.530 -0.039
C 0.821 0.737 1.929
H 0.649 -1.404 1.834
H 0.195 -2.770 -2.484
H -2.491 -1.598 -0.141
N -0.213 0.709 -0.637
C -0.016 -0.432 0.029
H 0.272 3.837 0.067
C 0.450 -1.843 -1.972
H 1.224 0.822 2.927
SMILES: CC(C)c1ccc(C(=O)O)nn1

31
C11H18N2
C -2.171 -0.417 -2.707
H -1.372 -2.743 -1.503
H 1.577 1.431 3.258
H -3.181 1.075 -0.644
H 1.825 2.813 2.189
C 2.289 1.911 2.589
H -4.178 -0.368 -0.867
H -3.127 -0.785 -3.079
H 3.674 -0.975 1.250
C 2.682 0.947 1.473
H -3.127 -2.585 -1.365
H -2.124 0.653 -2.915
C 0.240 0.422 -1.371
H 0.120 0.598 -2.429
C -2.174 -2.217 -0.984
N -0.610 -0.435 0.683
C 1.475 0.559 0.656
C -0.757 -0.214 -0.627
H -1.381 -0.917 -3.269
H 4.244 -0.013 2.619
H 3.168 2.203 3.164
C -3.223 -0.004 -0.486
N 0.491 -0.054 1.318
H 2.673 -0.826 2.696
H -3.172 -0.197 0.583
H 3.378 1.453 0.799
H -2.106 -2.446 0.077
C 1.382 0.817 -0.710
C -2.072 -0.706 -1.212
H 2.192 1.314 -1.228
C 3.363 -0.295 2.042
SMILES: CC(C)c1ccc(C(C)(C)C)nn1

22
C8H9F3N2
F -1.200 -3.227 -2.660
C 0.857 -0.564 -1.879
C 0.542 0.087 2.695
H 1.412 1.564 1.404
H -0.403 -0.442 2.810
F 0.092 -2.117 -3.978
N -1.294 -1.028 -0.922
C -0.402 -1.152 -1.897
C -0.872 -2.000 -3.054
C 1.163 0.184 -0.763
F -1.935 -1.467 -3.652
H -0.425 2.663 2.656
H 1.331 -0.650 2.547
H 1.546 -0.694 -2.699
H 0.750 0.632 3.615
N -0.991 -0.310 0.150
H 2.118 0.679 -0.659
H -0.704 2.796 0.916
C -0.637 2.097 1.750
H -1.603 1.607 1.861
C 0.202 0.287 0.244
C 0.452 1.054 1.516
SMILES: CC(C)c1ccc(C(F)(F)F)nn1

25
C8H12N2O2S
C 0.106 1.657 -1.852
H 1.718 -2.443 -0.209
N -0.374 0.737 0.324
C 0.285 0.568 -0.825
C 0.457 3.023 -1.271
H -2.024 1.837 -1.568
H 0.787 1.437 -2.677
N -0.277 -0.179 1.284
H 1.483 3.048 -0.906
H -1.274 -1.357 3.446
C 1.069 -0.565 -1.078
H -1.754 -2.723 2.385
C -1.328 1.639 -2.382
H 0.346 3.792 -2.035
S 0.573 -2.395 2.443
C 0.460 -1.258 1.075
O 0.824 -3.685 1.869
H -1.006 -3.050 3.977
H -1.578 0.673 -2.819
C 1.158 -1.527 -0.099
H 1.577 -0.672 -2.026
H -0.205 3.257 -0.440
H -1.457 2.405 -3.145
O 1.484 -1.849 3.401
C -1.047 -2.370 3.129
SMILES: CC(C)c1ccc(S(C)(=O)=O)nn1

21
C7H9N3O2
H 1.688 1.379 -0.854
N -1.322 -3.330 1.570
H -1.172 1.707 -1.858
H 0.109 0.846 -2.714
C 1.103 -0.920 0.152
O -0.539 -4.248 1.790
C -0.727 -2.107 0.976
C 0.324 2.578 0.290
N -1.568 -1.124 0.756
H 0.669 3.521 -0.132
O -2.513 -3.343 1.793
H 1.254 -2.945 0.919
C 0.192 0.117 -0.076
C 0.611 1.432 -0.678
C 0.635 -2.090 0.704
N -1.106 0.003 0.224
H -0.747 2.648 0.472
H 2.145 -0.795 -0.103
C -0.096 1.655 -2.014
H 0.237 2.590 -2.463
H 0.824 2.427 1.246
SMILES: CC(C)c1ccc([N+](=O)[O-])nn1

26
C12H12N2
C -0.851 -0.224 1.610
H -2.692 -1.091 4.909
N 1.871 0.048 -0.781
H -0.434 1.622 -2.648
C -2.895 -0.717 2.805
H 0.936 -0.243 2.783
N 1.148 -0.231 0.298
C 2.337 -0.384 -3.834
C -0.017 1.088 -1.805
H -0.236 -0.786 4.898
H -2.802 -0.324 0.705
C -0.798 -0.680 3.981
C -0.139 0.124 0.361
H 2.999 -0.232 -4.684
H 1.364 -0.699 -4.211
C -0.136 -0.373 2.800
C -2.179 -0.851 3.988
C -2.235 -0.404 1.622
C -0.765 0.808 -0.688
C 1.320 0.681 -1.818
H -1.794 1.127 -0.604
H -3.967 -0.860 2.799
C 2.213 0.892 -3.004
H 2.739 -1.188 -3.220
H 3.196 1.192 -2.644
H 1.816 1.703 -3.616
SMILES: CCc1ccc(-c2ccccc2)nn1